Conformers of O=[N+]([O-])c1ccc(C[C@H](CO)B(O)O)cc1 (computed, isolated molecules, atoms numbered as in the SMILES, hydrogens last, ±0.1 kcal/mol)

conformer: shape | energy above the lowest (kcal/mol)
- 1: O1-N2-C4-C5 -178°; C6-C7-C8-C9 -73°; C7-C8-C9-C10 -57°; C8-C9-C10-O11 -64°; C9-C10-O11-H24 178°; hydrogen bond O14-H···O11 1.94 Å | 0.00
- 2: O1-N2-C4-C5 0°; C6-C7-C8-C9 98°; C7-C8-C9-C10 -58°; C8-C9-C10-O11 -61°; C9-C10-O11-H24 -171° | 3.09
- 3: O1-N2-C4-C5 0°; C6-C7-C8-C9 89°; C7-C8-C9-C10 61°; C8-C9-C10-O11 55°; C9-C10-O11-H24 174° | 5.14
- 4: O1-N2-C4-C5 0°; C6-C7-C8-C9 -99°; C7-C8-C9-C10 -177°; C8-C9-C10-O11 -172°; C9-C10-O11-H24 -58° | 6.09
- 5: O1-N2-C4-C5 0°; C6-C7-C8-C9 -75°; C7-C8-C9-C10 -62°; C8-C9-C10-O11 -172°; C9-C10-O11-H24 -64° | 6.89